Geometry (calculated, gas phase, Å, at the energy minimum)

11
C4H3BrN2O
H -0.4066 -1.1811 -1.4163
O -2.7448 -0.6448 -0.3368
C -0.6000 0.0977 0.2317
N 0.0477 -0.5855 -0.7446
N 0.2345 0.8052 0.9760
H 2.1293 -0.7125 -1.2733
C 1.4551 0.5561 0.4450
C 1.3762 -0.3046 -0.6262
C -2.0486 0.0273 0.3951
Br 3.0118 1.3185 1.1272
H -2.4547 0.6237 1.2222
SMILES: O=Cc1nc(Br)c[nH]1

18
C7H8N2O
N -0.2432 -0.8350 0.0176
H 0.1119 0.0995 -2.4820
C -1.2845 1.5283 -1.5391
C 0.0187 1.5007 -0.7815
N 0.8553 -0.7524 1.9398
H -0.7257 -3.4338 0.5690
H 0.4088 1.8462 -2.9424
H -1.7174 2.4934 -1.7521
C 0.9295 0.4975 1.3957
C 0.2426 0.4304 0.2012
H 1.4433 1.3082 1.8790
C -0.1343 -2.9254 1.3425
C -0.0223 1.1438 -2.2457
H -1.9809 0.7364 -1.3102
H 0.4555 2.4543 -0.5224
O 0.2593 -3.4912 2.3425
C 0.1427 -1.5198 1.0799
H 1.2405 -1.0810 2.8081
SMILES: O=Cc1nc(C2CC2)c[nH]1

12
C4H4N2O2
O 2.5647 -0.7248 -0.6433
H -1.8728 -0.6096 -0.7017
N 0.8632 0.4499 0.4980
H 0.1338 -1.7847 -1.8290
C 0.1930 -1.0397 -1.0596
H -0.8929 1.9192 1.9437
H 3.0704 -0.1648 -0.0473
C -0.4643 0.4351 0.4303
N -0.9025 -0.4467 -0.4941
C 1.2652 -0.4558 -0.4174
C -1.3757 1.2447 1.2236
O -2.5822 1.1772 1.0970
SMILES: O=Cc1nc(O)c[nH]1